Tautomers, calculated (gas phase, 298.15 K, ±0.3 to 0.7 kcal/mol):

tautomer A: tautomer B, ΔH (A to B) (kcal/mol), ΔG (A to B) (kcal/mol), B at equilibrium (%)
- CC(C)c1cccc(NC(O)=CC(=O)O)c1: CC(C)c1cccc(NC(=O)CC(=O)O)c1, -7.5, -8.5, >99
- CC(C)c1cccc(NC(=O)C=C(O)O)c1: CC(C)c1cccc(NC(=O)CC(=O)O)c1, -9.2, -10.3, >99
- CC(C)c1cccc(N=C(O)C=C(O)O)c1: CC(C)c1cccc(NC(=O)CC(=O)O)c1, -20.7, -21.8, >99
- CC(C)c1cccc(N=C(O)CC(=O)O)c1: CC(C)c1cccc(NC(=O)CC(=O)O)c1, -12.0, -12.4, >99
- CC(=O)N=c1[nH]cccc1N: CC(=O)Nc1ncccc1N, -3.7, -3.8, >99
- CC(O)=Nc1ncccc1N: CC(=O)Nc1ncccc1N, -2.8, -3.4, >99
- C=C(O)N=c1[nH]cccc1N: CC(=O)Nc1ncccc1N, -29.4, -29.9, >99
- C=C(O)Nc1ncccc1N: CC(=O)Nc1ncccc1N, -21.5, -22.0, >99
- C=C(S)OCO: CC(=S)OCO, -16.6, -16.4, >99
- CN(C)CCC(Br)=CO: CN(C)CCC(Br)C=O, -6.0, -6.0, >99
- CC(O)=COC(=O)C=Cc1ccc(Cl)cc1: CC(=O)COC(=O)C=Cc1ccc(Cl)cc1, -8.5, -8.6, >99
- C=C(O)COC(=O)C=Cc1ccc(Cl)cc1: CC(=O)COC(=O)C=Cc1ccc(Cl)cc1, -9.3, -10.3, >99
- O=C(OC#Cn1cnnc1)c1c[nH]cn1: O=C(OC#Cn1cnnc1)c1cnc[nH]1, -1.1, -1.0, 85
- O=C(OC#Cn1cnnc1)C1C=NC=N1: O=C(OC#Cn1cnnc1)c1cnc[nH]1, -25.6, -25.2, >99
- OC(OC#Cn1cnnc1)=C1C=NC=N1: O=C(OC#Cn1cnnc1)c1cnc[nH]1, -29.5, -29.7, >99
- CC(C)(C)C1CCC(O)=C(S)C1: CC(C)(C)C1CCC(=O)C(S)C1, -4.0, -4.3, >99
- CC(C)(C)C1CCC(O)C(=S)C1: CC(C)(C)C1CCC(=O)C(S)C1, -7.4, -7.9, >99
- CC(C)(C)C1CC=C(O)C(S)C1: CC(C)(C)C1CCC(=O)C(S)C1, -7.8, -8.3, >99
- CC(C)(C)C1C=C(S)C(O)CC1: CC(C)(C)C1CCC(=O)C(S)C1, -10.7, -10.8, >99
- CC(C)(C)C(=N)C(O)NCS(C)(=O)=O: CC(C)(C)C(N)C(=O)NCS(C)(=O)=O, -24.0, -24.6, >99
- CC(C)(C)C(N)C(O)=NCS(C)(=O)=O: CC(C)(C)C(N)C(=O)NCS(C)(=O)=O, -13.2, -13.8, >99
- CC(C)(C)C(N)=C(O)NCS(C)(=O)=O: CC(C)(C)C(N)C(=O)NCS(C)(=O)=O, -26.8, -27.4, >99